**Geometry, calculated (gas phase, Å, at the energy minimum)**

**O=C(O)c1cccc2ccc(CO)cc12, C12H10O3**

Rotational constants (GHz): 0.945, 0.450, 0.311

25
C12H10O3
O -2.94 -0.65 -0.74
C -2.16 -1.52 -1.04
O -2.59 -2.69 -1.56
C -0.68 -1.46 -0.92
C 0.07 -2.44 -1.54
C 1.47 -2.43 -1.50
C 2.12 -1.43 -0.82
C 1.40 -0.41 -0.16
C 2.09 0.61 0.54
C 1.40 1.59 1.20
C -0.01 1.60 1.19
C -0.75 2.68 1.92
O -0.37 3.98 1.48
C -0.70 0.63 0.50
C -0.02 -0.41 -0.19
H -3.55 -2.61 -1.61
H -0.45 -3.22 -2.08
H 2.03 -3.21 -2.00
H 3.20 -1.41 -0.78
H 3.17 0.59 0.55
H 1.93 2.37 1.73
H -1.82 2.53 1.83
H -0.49 2.66 2.98
H -0.55 4.03 0.54
H -1.78 0.64 0.49

**O=C(Br)CC1CCC1, C6H9BrO**

Rotational constants (GHz): 4.452, 0.529, 0.497

17
C6H9BrO
O -0.44 -2.80 0.13
C -0.98 -2.07 0.88
Br -1.93 -2.79 2.45
C -1.06 -0.57 0.81
C -0.28 -0.00 -0.35
C 1.26 -0.08 -0.33
C 1.29 1.32 -0.97
C -0.15 1.53 -0.46
H -2.12 -0.31 0.77
H -0.69 -0.19 1.76
H -0.65 -0.41 -1.29
H 1.63 -0.05 0.70
H 1.74 -0.91 -0.85
H 2.06 2.02 -0.63
H 1.32 1.26 -2.05
H -0.15 1.98 0.54
H -0.86 2.06 -1.09